Bond dissociation enthalpy by substituent (computed, gas phase, 298.15 K, from a machine-learned potential, ±0.5 kcal/mol)

{"substituent": "propynyl", "molecule": "CC#CC=C=CC(=O)O", "product": "CC#CC=C=[C]C(=O)O + [H]", "bond_dissociation_enthalpy_kcal_per_mol": 87.0}
{"substituent": "4-pyridyl", "molecule": "O=C(O)C=C=Cc1ccncc1", "product": "O=C(O)[C]=C=Cc1ccncc1 + [H]", "bond_dissociation_enthalpy_kcal_per_mol": 87.7}
{"substituent": "cyclopropyl", "molecule": "O=C(O)C=C=CC1CC1", "product": "O=C(O)[C]=C=CC1CC1 + [H]", "bond_dissociation_enthalpy_kcal_per_mol": 90.3}
{"substituent": "methyl", "molecule": "CC=C=CC(=O)O", "product": "CC=C=[C]C(=O)O + [H]", "bond_dissociation_enthalpy_kcal_per_mol": 92.7}
{"substituent": "methoxycarbonyl", "molecule": "COC(=O)C=C=CC(=O)O", "product": "COC(=O)C=C=[C]C(=O)O + [H]", "bond_dissociation_enthalpy_kcal_per_mol": 92.8}
{"substituent": "H", "molecule": "C=C=CC(=O)O", "product": "C=C=[C]C(=O)O + [H]", "bond_dissociation_enthalpy_kcal_per_mol": 93.8}

{"substituent": "tert-butyl", "molecule": "CSc1ccc(C(C)(C)C)o1", "product": "CSc1c[c]c(C(C)(C)C)o1 + [H]", "bond_dissociation_enthalpy_kcal_per_mol": 119.3}
{"substituent": "4-fluorophenyl", "molecule": "CSc1ccc(-c2ccc(F)cc2)o1", "product": "CSc1c[c]c(-c2ccc(F)cc2)o1 + [H]", "bond_dissociation_enthalpy_kcal_per_mol": 119.3}
{"substituent": "aminomethyl", "molecule": "CSc1ccc(CN)o1", "product": "CSc1c[c]c(CN)o1 + [H]", "bond_dissociation_enthalpy_kcal_per_mol": 119.6}
{"substituent": "H", "molecule": "CSc1ccco1", "product": "CSc1c[c]co1 + [H]", "bond_dissociation_enthalpy_kcal_per_mol": 119.6}
{"substituent": "propargyl", "molecule": "C#CCc1ccc(SC)o1", "product": "C#CCc1[c]cc(SC)o1 + [H]", "bond_dissociation_enthalpy_kcal_per_mol": 119.7}
{"substituent": "benzyl", "molecule": "CSc1ccc(Cc2ccccc2)o1", "product": "CSc1c[c]c(Cc2ccccc2)o1 + [H]", "bond_dissociation_enthalpy_kcal_per_mol": 119.8}
{"substituent": "methoxy", "molecule": "COc1ccc(SC)o1", "product": "COc1[c]cc(SC)o1 + [H]", "bond_dissociation_enthalpy_kcal_per_mol": 120.5}
{"substituent": "carboxy", "molecule": "CSc1ccc(C(=O)O)o1", "product": "CSc1c[c]c(C(=O)O)o1 + [H]", "bond_dissociation_enthalpy_kcal_per_mol": 120.5}
{"substituent": "dimethoxyphosphoryl", "molecule": "COP(=O)(OC)c1ccc(SC)o1", "product": "COP(=O)(OC)c1[c]cc(SC)o1 + [H]", "bond_dissociation_enthalpy_kcal_per_mol": 120.7}
{"substituent": "nitroamino", "molecule": "CSc1ccc(N[N+](=O)[O-])o1", "product": "CSc1c[c]c(N[N+](=O)[O-])o1 + [H]", "bond_dissociation_enthalpy_kcal_per_mol": 120.7}
{"substituent": "carbamoyl", "molecule": "CSc1ccc(C(N)=O)o1", "product": "CSc1c[c]c(C(N)=O)o1 + [H]", "bond_dissociation_enthalpy_kcal_per_mol": 121.0}
{"substituent": "phosphonooxy", "molecule": "CSc1ccc(OP(=O)(O)O)o1", "product": "CSc1c[c]c(OP(=O)(O)O)o1 + [H]", "bond_dissociation_enthalpy_kcal_per_mol": 121.6}

{"substituent": "methylsulfinyl", "molecule": "CS(=O)CSC(=O)CC1CCC1", "product": "CS(=O)CSC(=O)[CH]C1CCC1 + [H]", "bond_dissociation_enthalpy_kcal_per_mol": 91.1}
{"substituent": "isopropyl", "molecule": "CC(C)CSC(=O)CC1CCC1", "product": "CC(C)CSC(=O)[CH]C1CCC1 + [H]", "bond_dissociation_enthalpy_kcal_per_mol": 91.6}
{"substituent": "2-hydroxyethyl", "molecule": "O=C(CC1CCC1)SCCCO", "product": "O=C([CH]C1CCC1)SCCCO + [H]", "bond_dissociation_enthalpy_kcal_per_mol": 91.7}
{"substituent": "cyanomethyl", "molecule": "N#CCCSC(=O)CC1CCC1", "product": "N#CCCSC(=O)[CH]C1CCC1 + [H]", "bond_dissociation_enthalpy_kcal_per_mol": 91.8}
{"substituent": "H", "molecule": "CSC(=O)CC1CCC1", "product": "CSC(=O)[CH]C1CCC1 + [H]", "bond_dissociation_enthalpy_kcal_per_mol": 92.3}
{"substituent": "dimethylphosphino", "molecule": "CP(C)CSC(=O)CC1CCC1", "product": "CP(C)CSC(=O)[CH]C1CCC1 + [H]", "bond_dissociation_enthalpy_kcal_per_mol": 93.7}